## Calculated enthalpies of isomers (gas phase, 298.15 K, ±0.9 kJ/mol)

### C10H13NS

isomer: ΔH relative to the lowest isomer listed (kJ/mol)
C/N=C(\CC1CC1)c1cccs1: 0
C/N=C(/CC1CC1)c1cccs1: 5

### C8H14Si

C=CC/C(=C\[SiH3])C1CC1: 0
C=CC/C(=C/[SiH3])C1CC1: 2